**Bond lengths and angles, computed (gas phase, atoms numbered as in the SMILES, hydrogens last)**

COc1ccc(/C=C/C=N/S(C)(=O)=O)cc1

bond,length (Å)
C1-O2,1.416
O2-C3,1.353
C3:C4,1.391
C4:C5,1.392
C5:C6,1.394
C6-C7,1.454
C7=C8,1.347
C8-C9,1.441
C9=N10,1.285
N10-S11,1.672
S11-C12,1.758
S11=O13,1.435
S11=O14,1.427
C6:C15,1.405
C15:C16,1.377
C16:C3,1.401

angle,value (degrees)
C1-O2-C3,117.1
O2-C3-C4,124.6
O2-C3-C16,115.6
C4-C3-C16,119.8
C3-C4-C5,119.2
C4-C5-C6,121.8
C5-C6-C7,119.2
C5-C6-C15,117.9
C7-C6-C15,122.9
C6-C7-C8,127.0
C7-C8-C9,120.3
C8-C9-N10,121.0
C9-N10-S11,115.4
N10-S11-C12,99.6

COc1ccc(/C=C/C=N\S(C)(=O)=O)cc1

bond,length (Å)
C1-O2,1.416
O2-C3,1.353
C3:C4,1.391
C4:C5,1.392
C5:C6,1.394
C6-C7,1.453
C7=C8,1.348
C8-C9,1.445
C9=N10,1.287
N10-S11,1.666
S11-C12,1.756
S11=O13,1.432
S11=O14,1.432
C6:C15,1.406
C15:C16,1.377
C16:C3,1.401

angle,value (degrees)
C1-O2-C3,117.1
O2-C3-C4,124.5
O2-C3-C16,115.6
C4-C3-C16,119.9
C3-C4-C5,119.2
C4-C5-C6,121.8
C5-C6-C7,119.2
C5-C6-C15,118.0
C7-C6-C15,122.8
C6-C7-C8,126.8
C7-C8-C9,119.2
C8-C9-N10,129.3
C9-N10-S11,118.4
N10-S11-C12,99.1